## Calculated bonds broken and formed (gas phase, 298.15 K, bond dissociation enthalpies in kJ/mol, from a machine-learned potential, ±2 kJ/mol)

O=CCN=CCBr + ClCl → O=CCN=CC(Cl)Br + Cl
Broken: C-H in O=CCN=CCBr 370.3, Cl-Cl in ClCl 242.0
Formed: C-Cl in O=CCN=CC(Cl)Br 286.7, H-Cl in Cl 431.1
ΔH = 612.3 - 717.8 = -105.5 kJ/mol